Relaxed molecules, calculated positions (bohr). Atoms in the order of the SMILES, hydrogens last

CS[C@@H]1N[C@@H]1Oc1ccccc1

atom x y z
C1 7.723 -0.255 3.696
S2 4.393 -0.982 3.775
C3 4.056 -1.901 0.577
N4 3.364 -0.039 -1.411
C5 1.525 -1.908 -0.557
O6 -0.450 -1.173 0.999
C7 -2.511 -0.155 -0.206
C8 -4.643 0.216 1.290
C9 -6.800 1.251 0.226
C10 -6.847 1.917 -2.321
C11 -4.707 1.542 -3.789
C12 -2.518 0.510 -2.749
H13 8.823 -1.922 3.213
H14 8.239 0.361 5.587
H15 8.112 1.259 2.363
H16 5.411 -3.299 -0.047
H17 2.959 1.623 -0.536
H18 1.001 -3.314 -1.950
H19 -4.569 -0.317 3.260
H20 -8.455 1.538 1.391
H21 -8.532 2.721 -3.145
H22 -4.718 2.060 -5.765
H23 -0.848 0.267 -3.899

Bonds of each atom but hydrogen, with their lengths:
C1: S2 3.409, H13 2.055, H14 2.055, H15 2.054
S2: C1 3.409, C3 3.344
C3: S2 3.344, N4 2.810, C5 2.773, H16 2.044
N4: C3 2.810, C5 2.758, H17 1.921
C5: C3 2.773, N4 2.758, O6 2.620, H18 2.047
O6: C5 2.620, C7 2.595
C7: O6 2.595, C8 2.631, C12 2.629
C8: C7 2.631, C9 2.618, H19 2.042
C9: C8 2.618, C10 2.633, H20 2.044
C10: C9 2.633, C11 2.622, H21 2.041
C11: C10 2.622, C12 2.634, H22 2.043
C12: C7 2.629, C11 2.634, H23 2.042

C/C=C/C=C\C=C\CCl

atom x y z
C1 1.752 7.077 -1.186
C2 -0.218 5.465 0.029
C3 -0.198 2.931 0.036
C4 -2.155 1.441 1.242
C5 -2.280 -1.104 1.349
C6 -0.457 -2.844 0.284
C7 -0.723 -5.364 0.380
C8 1.136 -7.136 -0.745
Cl9 2.517 -9.117 1.651
H10 0.921 8.299 -2.624
H11 2.651 8.310 0.202
H12 3.209 5.929 -2.073
H13 -1.765 6.429 0.970
H14 1.342 1.959 -0.900
H15 -3.657 2.509 2.136
H16 -3.876 -1.952 2.310
H17 1.204 -2.074 -0.636
H18 -2.349 -6.193 1.309
H19 2.681 -6.140 -1.653
H20 0.265 -8.428 -2.083

Bonds of each atom but hydrogen, with their lengths:
C1: C2 2.821, H10 2.062, H11 2.063, H12 2.056
C2: C1 2.821, C3 2.534, H13 2.051
C3: C2 2.534, C4 2.739, H14 2.048
C4: C3 2.739, C5 2.550, H15 2.048
C5: C4 2.550, C6 2.736, H16 2.047
C6: C5 2.736, C7 2.536, H17 2.049
C7: C6 2.536, C8 2.804, H18 2.048
C8: C7 2.804, Cl9 3.402, H19 2.050, H20 2.054
Cl9: C8 3.402

C2=C3 E: C1 and C4 on opposite sides
C4=C5 Z: C3 and C6 on the same side
C6=C7 E: C5 and C8 on opposite sides

C=CC[C@@H](CN)Oc1ccccc1

atom x y z
C1 -3.523 -0.268 -6.909
C2 -3.213 -0.526 -4.425
C3 -1.353 0.937 -2.874
C4 0.620 -0.770 -1.637
C5 2.584 -1.695 -3.520
N6 4.471 -3.409 -2.502
O7 1.997 0.580 0.242
C8 0.935 0.925 2.562
C9 -1.439 0.043 3.281
C10 -2.294 0.485 5.735
C11 -0.824 1.790 7.463
C12 1.543 2.679 6.723
C13 2.417 2.258 4.293
H14 -4.902 -1.372 -7.929
H15 -2.407 1.072 -7.979
H16 -4.367 -1.891 -3.418
H17 -0.384 2.334 -4.042
H18 -2.349 1.967 -1.389
H19 -0.289 -2.414 -0.766
H20 3.549 -0.044 -4.292
H21 1.609 -2.617 -5.080
H22 3.654 -5.034 -1.914
H23 5.288 -2.616 -0.965
H24 -2.634 -0.971 1.977
H25 -4.138 -0.208 6.275
H26 -1.506 2.120 9.359
H27 2.713 3.704 8.046
H28 4.248 2.932 3.690

Bonds of each atom but hydrogen, with their lengths:
C1: C2 2.517, H14 2.040, H15 2.046
C2: C1 2.517, C3 2.829, H16 2.052
C3: C2 2.829, C4 2.887, H17 2.063, H18 2.064
C4: C3 2.887, C5 2.874, O7 2.692, H19 2.071
C5: C4 2.874, N6 2.745, H20 2.062, H21 2.058
N6: C5 2.745, H22 1.912, H23 1.913
O7: C4 2.692, C8 2.575
C8: O7 2.575, C9 2.633, C13 2.640
C9: C8 2.633, C10 2.636, H24 2.039
C10: C9 2.636, C11 2.617, H25 2.043
C11: C10 2.617, C12 2.635, H26 2.042
C12: C11 2.635, C13 2.616, H27 2.042
C13: C8 2.640, C12 2.616, H28 2.042

C4 [C@@H]: H19, C5, O7 clockwise seen from C3

O=C(O)C/C=C(/O)CC(=O)O

atom x y z
O1 -1.201 2.648 2.667
C2 1.013 2.185 3.036
O3 2.632 3.954 3.820
C4 2.240 -0.351 2.627
C5 2.703 -0.797 -0.147
C6 0.930 -1.564 -1.773
O7 1.534 -1.951 -4.236
C8 -1.788 -2.062 -1.115
C9 -3.398 -0.280 -2.681
O10 -3.799 -0.694 -4.888
O11 -4.243 1.800 -1.551
H12 1.699 5.518 3.938
H13 4.013 -0.412 3.658
H14 0.983 -1.772 3.424
H15 4.577 -0.437 -0.875
H16 -0.005 -1.959 -5.223
H17 -2.129 -1.821 0.891
H18 -2.283 -3.979 -1.684
H19 -3.477 1.972 0.110

Bonds of each atom but hydrogen, with their lengths:
O1: C2 2.292
C2: O1 2.292, O3 2.523, C4 2.847
O3: C2 2.523, H12 1.825
C4: C2 2.847, C5 2.848, H13 2.052, H14 2.058
C5: C4 2.848, C6 2.525, H15 2.042
C6: C5 2.525, O7 2.565, C8 2.841
O7: C6 2.565, H16 1.828
C8: C6 2.841, C9 2.867, H17 2.049, H18 2.060
C9: C8 2.867, O10 2.281, O11 2.513
O10: C9 2.281
O11: C9 2.513, H19 1.837

C5=C6 E: C4 and O7 on opposite sides

N#CC/C(O)=C\C(=O)Cc1ccc(N)cc1

atom x y z
N1 3.172 3.255 -10.452
C2 3.394 3.077 -8.286
C3 3.432 2.881 -5.532
C4 0.796 3.088 -4.433
O5 -1.150 3.431 -6.031
C6 0.312 2.942 -1.943
C7 2.269 2.593 -0.023
O8 4.519 2.396 -0.516
C9 1.335 2.418 2.681
C10 -0.131 0.003 3.058
C11 1.072 -2.330 2.800
C12 -0.247 -4.575 3.079
C13 -2.831 -4.552 3.632
N14 -4.185 -6.811 3.799
C15 -4.045 -2.228 3.887
C16 -2.704 0.012 3.600
H17 4.288 1.096 -4.968
H18 4.641 4.345 -4.743
H19 -0.573 3.491 -7.760
H20 -1.635 3.077 -1.342
H21 2.987 2.492 3.908
H22 0.125 4.035 3.093
H23 3.072 -2.386 2.368
H24 0.721 -6.364 2.863
H25 -3.138 -8.313 4.309
H26 -5.774 -6.694 4.835
H27 -6.046 -2.174 4.304
H28 -3.684 1.795 3.811

Bonds of each atom but hydrogen, with their lengths:
N1: C2 2.185
C2: N1 2.185, C3 2.761
C3: C2 2.761, C4 2.863, H17 2.058, H18 2.056
C4: C3 2.863, O5 2.541, C6 2.541
O5: C4 2.541, H19 1.824
C6: C4 2.541, C7 2.764, H20 2.042
C7: C6 2.764, O8 2.312, C9 2.866
O8: C7 2.312
C9: C7 2.866, C10 2.850, H21 2.059, H22 2.061
C10: C9 2.850, C11 2.638, C16 2.629
C11: C10 2.638, C12 2.619, H23 2.047
C12: C11 2.619, C13 2.643, H24 2.046
C13: C12 2.643, N14 2.639, C15 2.634
N14: C13 2.639, H25 1.901, H26 1.901
C15: C13 2.634, C16 2.626, H27 2.045
C16: C10 2.629, C15 2.626, H28 2.045

C4=C6 E: O5 and C7 on opposite sides

C=C[C@@H](N/C=C\Cc1ccccc1)C(=O)O

atom x y z
C1 -0.059 1.419 4.905
C2 0.455 3.700 3.975
C3 0.375 4.421 1.225
N4 0.094 2.234 -0.401
C5 0.602 2.610 -2.974
C6 1.527 0.920 -4.613
C7 2.416 -1.730 -4.061
C8 0.997 -3.113 -2.008
C9 -1.625 -3.385 -2.139
C10 -2.937 -4.645 -0.249
C11 -1.651 -5.657 1.811
C12 0.958 -5.403 1.961
C13 2.267 -4.136 0.059
C14 -1.885 6.216 0.911
O15 -1.781 8.415 1.435
O16 -3.995 5.094 0.088
H17 -0.588 -0.174 3.738
H18 0.024 1.095 6.919
H19 0.919 5.246 5.230
H20 2.054 5.539 0.779
H21 0.904 0.666 0.319
H22 0.067 4.465 -3.653
H23 1.702 1.557 -6.548
H24 2.274 -2.826 -5.804
H25 4.426 -1.703 -3.578
H26 -2.636 -2.578 -3.724
H27 -4.968 -4.835 -0.377
H28 -2.673 -6.635 3.283
H29 1.978 -6.183 3.548
H30 4.299 -3.937 0.187
H31 -3.545 3.340 -0.237

Bonds of each atom but hydrogen, with their lengths:
C1: C2 2.516, H17 2.044, H18 2.042
C2: C1 2.516, C3 2.844, H19 2.045
C3: C2 2.844, N4 2.740, C14 2.903, H20 2.066
N4: C3 2.740, C5 2.649, H21 1.906
C5: N4 2.649, C6 2.529, H22 2.047
C6: C5 2.529, C7 2.849, H23 2.045
C7: C6 2.849, C8 2.853, H24 2.064, H25 2.067
C8: C7 2.853, C9 2.639, C13 2.633
C9: C8 2.639, C10 2.623, H26 2.046
C10: C9 2.623, C11 2.631, H27 2.044
C11: C10 2.631, C12 2.626, H28 2.042
C12: C11 2.626, C13 2.634, H29 2.041
C13: C8 2.633, C12 2.634, H30 2.046
C14: C3 2.903, O15 2.263, O16 2.528
O15: C14 2.263
O16: C14 2.528, H31 1.840

C3 [C@@H]: H20, N4, C14 clockwise seen from C2
C5=C6 Z: N4 and C7 on the same side